Bonds broken and formed, calculated (gas phase, 298.15 K, bond dissociation enthalpies in kJ/mol, ±2 kJ/mol)

CCC=C[Si](C)(C)C + hydrogen peroxide (OO) → water (O) + CC(O)C=C[Si](C)(C)C: ΔH -272.3 kJ/mol
  broken: H-C in CCC=C[Si](C)(C)C 350.5, O-O in hydrogen peroxide (OO) 209.5
  formed: H-O in water (O) 496.4, C-O in CC(O)C=C[Si](C)(C)C 335.9